## Computed tautomers (isolated molecules, 298.15 K, ±1.2 to 3 kJ/mol)

tautomer A: tautomer B, ΔH (A to B) (kJ/mol), ΔG (A to B) (kJ/mol)
O=[N+]([O-])C(S)c1ccccc1: [O-][N+](O)=C(S)c1ccccc1, 29.3, 30.2
CC(=O)C(=O)C(=O)C(F)(F)F: C=C(O)C(=O)C(=O)C(F)(F)F, 11.4, 17.0
CCc1cc(-c2ccccc2)oc1C(N)=O: CCc1cc(-c2ccccc2)oc1C(=N)O, 52.6, 57.1
Oc1c[nH]c(Cc2ccccc2)n1: Oc1cnc(Cc2ccccc2)[nH]1, 21.9, 20.3
Oc1c[nH]c(Cc2ccccc2)n1: OC1=NC(=Cc2ccccc2)NC1, 48.2, 49.9
Oc1c[nH]c(Cc2ccccc2)n1: O=C1CNC(=Cc2ccccc2)N1, 4.0, 4.6
Oc1c[nH]c(Cc2ccccc2)n1: O=C1CNC(Cc2ccccc2)=N1, -5.8, -6.2
O=C(O)CSCC1CC1: OC(O)=CSCC1CC1, 79.6, 78.9
CS(=O)(=O)C(CCC(=O)O)CCc1ccccc1: CS(=O)(=O)C(CC=C(O)O)CCc1ccccc1, 95.2, 98.5
O=C(O)C1C=N1: OC(O)=C1C=N1, 178.4, 174.5
O=C(O)C1C=N1: O=C(O)C1=CN1, 149.6, 146.7
CN(C)CC(=O)Nc1ccccc1: CN(C)CC(O)=Nc1ccccc1, 55.7, 56.1
CN(C)CC(=O)Nc1ccccc1: CN(C)C=C(O)Nc1ccccc1, 96.0, 94.7